Calculated positions (pm), a relaxed molecule. Atoms in no particular order

24
C10H11BrOS
H 124.3 52.5 265.4
H -279.5 -263.4 87.9
C -224.8 -185.0 37.4
C -82.5 -112.1 -142.8
H 188.7 21.9 -159.4
H -284.3 -32.0 175.8
H 158.7 -122.6 232.5
C -152.4 -213.2 -78.0
H 201.4 198.9 -168.8
H -10.3 118.2 -268.4
H -159.4 147.0 60.3
O 180.4 -1.9 74.6
C -83.9 18.5 -93.7
C 186.2 -19.8 213.4
C 147.6 116.1 -123.3
C 165.3 122.6 25.5
H -150.4 -313.8 -117.5
H -38.2 224.1 -130.4
S 158.4 258.9 113.6
C -157.3 46.0 21.5
H -25.9 -134.7 -232.4
C -1.8 125.8 -160.0
C -227.4 -55.0 86.8
Br 367.0 2.8 280.1

Bonds of each atom but hydrogen, with their lengths:
C3: H2 108.1, C8 139.1, C23 139.1
C4: C8 138.9, C13 139.5, H21 108.4
C8: C3 139.1, C4 138.9, H17 108.1
O12: C14 140.1, C16 134.7
C13: C4 139.5, C20 139.3, C22 150.5
C14: H1 108.5, H7 108.1, O12 140.1, Br24 194.0
C15: H5 108.9, H9 108.7, C16 150.0, C22 154.1
C16: O12 134.7, C15 150.0, S19 162.4
S19: C16 162.4
C20: H11 108.2, C13 139.3, C23 139.2
C22: H10 109.0, C13 150.5, C15 154.1, H18 108.9
C23: C3 139.1, H6 108.1, C20 139.2
Br24: C14 194.0

Double bond: C16=S19
Aromatic bonds: C3:C8, C3:C23, C4:C8, C4:C13, C13:C20, C20:C23

SMILES: S=C(CCc1ccccc1)OCBr

Atoms in the order of the SMILES: S19, C16, C15, C22, C13, C20, C23, C3, C8, C4, O12, C14, Br24